Geometry (calculated, gas phase, Å, at the energy minimum)

36
C16H20
H -1.879 -0.637 -3.081
H -0.359 0.588 -0.659
C -1.325 -0.686 -2.150
C 0.671 -0.839 3.765
H -0.229 2.943 -0.708
H 1.475 -4.375 1.065
C 0.196 3.785 -2.635
H 0.030 -0.409 4.522
H 0.007 -1.325 0.180
H 1.089 3.184 -2.803
H -0.296 3.933 -3.598
C -0.129 -3.407 0.064
C 1.080 -2.553 2.104
C 2.721 -0.818 2.508
C -0.911 0.587 -1.592
C -1.173 1.763 -2.181
C -0.755 3.100 -1.654
H 3.678 -0.371 2.282
C -1.080 -1.904 -1.623
H -0.496 -4.251 -0.513
H -1.671 4.960 -1.019
H -0.696 -2.427 3.298
C 0.615 -3.751 1.325
C -1.974 3.983 -1.397
H -1.725 1.769 -3.119
H -1.446 -2.773 -2.157
H 2.951 -2.395 1.070
C 2.311 -1.960 1.827
C 1.900 -0.254 3.479
H -2.530 4.140 -2.323
C -0.360 -2.168 -0.392
H -0.028 -4.372 1.954
H 0.502 4.762 -2.261
H 2.218 0.631 4.012
H -2.647 3.527 -0.672
C 0.265 -1.979 3.079
SMILES: CC(C)/C=C/C=C\C=C\Cc1ccccc1

25
C9H15N
H 0.997 1.024 0.232
H -0.364 1.545 4.564
H -1.696 3.206 3.228
H -2.717 1.919 2.584
N 1.551 -2.667 -4.929
H -1.882 3.012 1.479
C 0.747 -1.709 -2.847
H 0.903 -3.428 -4.817
H -1.345 0.211 3.954
C 0.861 -0.738 -1.787
H 2.426 -2.968 -5.320
H 0.311 2.107 2.223
H -0.113 -2.371 -2.834
C -0.734 0.523 1.302
H -1.606 -0.127 1.350
H 2.508 -1.154 -3.861
H 0.409 0.165 3.771
H 1.723 -0.078 -1.818
C -0.596 1.525 2.406
C -0.018 -0.602 -0.773
C -0.461 0.820 3.755
H -0.885 -1.253 -0.731
C 0.126 0.376 0.283
C 1.649 -1.814 -3.838
C -1.792 2.476 2.423
SMILES: CC(C)/C=C/C=C/C=C/N

25
C9H15N
H -3.507 -2.185 -0.123
H 1.198 2.293 -0.183
C -1.879 -1.324 -1.262
H -3.592 -0.428 -0.268
H 2.243 0.867 2.383
H -1.734 -0.462 -1.918
H -1.672 -3.474 -1.410
H 2.839 3.934 0.253
H -0.986 -1.976 0.646
H -0.081 0.635 -0.647
H -2.227 -2.705 -2.898
C -0.108 -0.155 0.095
N 3.687 3.089 1.951
H -4.009 -1.454 -1.648
C -1.555 -2.595 -2.046
H -0.530 -2.579 -2.414
H 3.891 2.199 2.373
C 2.785 3.067 0.897
C 1.846 2.128 0.665
C -3.335 -1.345 -0.798
C 1.650 0.950 1.478
C 0.779 -0.055 1.236
H 4.520 3.623 1.782
C -0.955 -1.178 -0.094
H 0.730 -0.870 1.949
SMILES: CC(C)/C=C/C=C\C=C/N

24
C9H14S
C -2.648 -0.151 0.191
H -1.137 1.452 0.252
H -4.503 0.056 -0.913
C 3.638 -0.041 -0.289
H -4.310 -0.219 1.583
C -3.292 0.167 1.539
H -3.337 1.247 1.692
C -0.148 -0.373 -0.028
H 3.743 1.033 -0.176
H -3.053 0.190 -1.917
H 1.297 1.242 0.040
C -3.482 0.436 -0.947
H -2.607 -1.237 0.071
C 4.730 -0.803 -0.462
H -0.251 -1.448 -0.140
H 4.637 -1.876 -0.576
H -3.526 1.523 -0.862
C 2.300 -0.583 -0.244
C 1.193 0.167 -0.073
H -2.723 -0.266 2.360
S 6.390 -0.267 -0.531
C -1.248 0.375 0.141
H 2.196 -1.658 -0.357
H 6.141 1.035 -0.355
SMILES: CC(C)/C=C/C=C/C=C/S

24
C9H14S
H -2.442 2.109 0.935
C -0.550 0.449 3.317
H -0.970 -2.173 -0.822
H 3.613 0.898 -3.453
S 3.629 -0.067 -4.380
C -0.931 -0.179 0.942
H -3.020 1.053 2.225
H -2.172 2.547 2.628
C -0.212 -1.431 -1.045
H -0.088 1.641 1.595
C 0.557 -1.624 -2.138
C -2.207 1.716 1.923
H -1.317 -0.249 3.658
H 0.617 0.451 -0.307
H 1.838 0.143 -2.032
H 0.378 -2.510 -2.736
H -0.509 1.274 4.028
H 0.408 -0.070 3.333
C 2.329 -1.019 -3.706
C 1.616 -0.753 -2.599
H -1.683 -0.942 1.133
C -0.880 0.958 1.915
C -0.129 -0.315 -0.124
H 2.125 -1.907 -4.290
SMILES: CC(C)/C=C/C=C\C=C\S

35
C15H19N
C -2.369 -1.924 -2.642
H 5.567 2.730 1.410
H 1.799 0.521 0.132
C -3.182 -0.387 0.724
H -1.609 -2.551 -3.090
H 5.078 0.304 3.237
C -3.449 -1.494 -3.415
H -1.442 -1.943 -0.721
N -3.574 -1.891 -4.748
C -2.086 -0.038 1.429
C -4.342 -0.386 -1.465
H 2.559 1.002 3.055
H -2.220 0.188 2.482
H 6.086 0.295 1.790
H -0.591 0.051 -0.152
H -2.700 -2.103 -5.199
H 4.778 -0.883 1.967
H 0.170 0.491 2.779
C -3.246 -0.778 -0.689
H 4.116 0.953 0.411
C 1.656 0.614 1.205
H 4.512 2.785 2.822
C -4.442 -0.726 -2.804
C -0.743 0.126 0.918
C 2.709 0.908 1.982
C -2.272 -1.571 -1.304
C 4.545 2.569 1.753
H -5.125 0.208 -1.010
H -5.299 -0.404 -3.382
H 3.892 3.278 1.246
C 4.106 1.129 1.489
H -4.134 -0.362 1.243
C 5.069 0.149 2.157
H -4.133 -1.272 -5.312
C 0.315 0.410 1.706
SMILES: CC(C)/C=C/C=C/C=C\c1ccc(N)cc1